Vibrations, calculated (isolated molecules, harmonic)

C=C(C)/C=C\OCCC(C)=O, C9H14O2

Vibrational wavenumbers, cm⁻¹: 7, 21, 39, 61, 112, 131, 167, 234, 243, 276, 317, 345, 368, 420, 462, 499, 567, 619, 709, 730, 776, 793, 806, 860, 893, 938, 963, 977, 989, 1028, 1052, 1074, 1099, 1107, 1151, 1208, 1244, 1275, 1297, 1332, 1377, 1399, 1406, 1416, 1437, 1463, 1466, 1473, 1484, 1486, 1503, 1517, 1654, 1707, 1780, 3027, 3038, 3041, 3056, 3085, 3108, 3111, 3113, 3128, 3146, 3151, 3165, 3184, 3237
Zero-point energy: 558 kJ/mol
Entropy at 298.15 K (vibrations below 60 cm^-1 counted as 60): 472.7 J/(mol K)
Rotational constants (GHz): 1.818, 0.590, 0.494

FC(F)(F)O[C@@H]1CC[C@H]1c1cccs1, C9H9F3OS

Vibrational wavenumbers, cm⁻¹: 10, 25, 59, 82, 111, 165, 198, 242, 325, 355, 387, 429, 457, 520, 549, 590, 623, 642, 658, 686, 707, 710, 763, 814, 843, 859, 885, 916, 918, 947, 962, 1016, 1061, 1099, 1107, 1114, 1143, 1195, 1219, 1228, 1233, 1248, 1256, 1269, 1272, 1291, 1306, 1345, 1402, 1421, 1486, 1491, 1511, 1584, 3074, 3077, 3084, 3090, 3141, 3154, 3209, 3226, 3256
Zero-point energy: 443 kJ/mol
Entropy at 298.15 K (vibrations below 60 cm^-1 counted as 60): 468.9 J/(mol K)
Rotational constants (GHz): 0.926, 0.456, 0.363

O=C(OC(F)(F)F)[C@@H]1C[C@@H]2CC[C@@H](C(=O)NC3COC3)[C@@H]2C1, C14H18F3NO4

Vibrational wavenumbers, cm⁻¹: 10, 17, 24, 30, 41, 61, 75, 87, 111, 118, 138, 152, 182, 192, 233, 259, 303, 320, 376, 379, 386, 402, 427, 444, 468, 508, 560, 574, 607, 627, 664, 687, 719, 734, 748, 787, 797, 825, 868, 878, 890, 893, 903, 911, 917, 950, 954, 986, 1000, 1013, 1024, 1030, 1045, 1048, 1070, 1073, 1114, 1115, 1136, 1141, 1152, 1156, 1174, 1189, 1196, 1216, 1222, 1240, 1248, 1262, 1267, 1274, 1283, 1286, 1292, 1305, 1316, 1320, 1328, 1333, 1339, 1347, 1357, 1371, 1388, 1411, 1422, 1492, 1494, 1501, 1513, 1514, 1538, 1558, 1742, 1852, 3015, 3026, 3026, 3038, 3044, 3050, 3061, 3071, 3083, 3095, 3096, 3108, 3111, 3111, 3115, 3120, 3149, 3634
Zero-point energy: 843 kJ/mol
Entropy at 298.15 K (vibrations below 60 cm^-1 counted as 60): 625.9 J/(mol K)
Rotational constants (GHz): 1.053, 0.082, 0.080

O=C(OC(F)(F)F)[C@@H]1C[C@H]2CC[C@@H](C(=O)NC3COC3)[C@@H]2C1, C14H18F3NO4

Vibrational wavenumbers, cm⁻¹: 7, 21, 23, 25, 31, 58, 64, 91, 105, 112, 120, 161, 180, 210, 249, 258, 277, 303, 338, 382, 384, 415, 427, 446, 477, 494, 552, 573, 589, 627, 646, 674, 706, 707, 750, 762, 765, 814, 859, 865, 881, 892, 899, 925, 946, 951, 971, 999, 1002, 1021, 1028, 1030, 1047, 1049, 1078, 1119, 1129, 1138, 1142, 1149, 1152, 1157, 1164, 1183, 1191, 1228, 1240, 1244, 1256, 1258, 1262, 1284, 1288, 1291, 1293, 1306, 1306, 1319, 1320, 1328, 1339, 1367, 1376, 1384, 1397, 1408, 1432, 1489, 1494, 1502, 1512, 1513, 1537, 1558, 1747, 1854, 2989, 3013, 3015, 3025, 3030, 3040, 3052, 3058, 3070, 3091, 3107, 3109, 3112, 3123, 3127, 3128, 3151, 3640
Zero-point energy: 842 kJ/mol
Entropy at 298.15 K (vibrations below 60 cm^-1 counted as 60): 631.1 J/(mol K)
Rotational constants (GHz): 0.391, 0.121, 0.098